Relaxed molecules, computed positions (bohr). Atoms in the order of the SMILES, hydrogens last

## C[S@](=O)[C@@H]1O[C@@H]1c1ccncc1

Bonds of each atom but hydrogen, with their lengths:
C1: S2 3.395, H13 2.058, H14 2.055, H15 2.058
S2: C1 3.395, O3 2.798, C4 3.406
O3: S2 2.798
C4: S2 3.406, O5 2.674, C6 2.776, H16 2.054
O5: C4 2.674, C6 2.711
C6: C4 2.776, O5 2.711, C7 2.804, H17 2.050
C7: C6 2.804, C8 2.625, C12 2.630
C8: C7 2.625, C9 2.626, H18 2.041
C9: C8 2.626, N10 2.521, H19 2.046
N10: C9 2.521, C11 2.524
C11: N10 2.524, C12 2.623, H20 2.044
C12: C7 2.630, C11 2.623, H21 2.042

Angles: C1–S2–O3 107°, C1–S2–C4 94°, O3–S2–C4 105°, S2–C4–O5 117°, S2–C4–C6 121°, O5–C4–C6 60°, C4–O5–C6 62°, C4–C6–O5 58°, C4–C6–C7 123°, O5–C6–C7 117°, C6–C7–C8 122°, C6–C7–C12 120°, C8–C7–C12 118°, C7–C8–C9 119°, C8–C9–N10 124°, C9–N10–C11 117°, N10–C11–C12 124°, C7–C12–C11 119°

C1: at (-0.214, -4.867, -4.132)
S2: at (-1.682, -2.279, -2.497)
O3: at (-3.830, -1.414, -4.068)
C4: at (0.832, -0.094, -3.208)
O5: at (3.167, -0.490, -1.966)
C6: at (1.729, 1.709, -1.298)
C7: at (0.678, 1.820, 1.299)
C8: at (1.108, -0.084, 3.054)
C9: at (0.051, 0.154, 5.446)
N10: at (-1.368, 2.108, 6.171)
C11: at (-1.762, 3.926, 4.465)
C12: at (-0.783, 3.880, 2.032)
H13: at (1.575, -5.307, -3.215)
H14: at (-1.504, -6.461, -4.000)
H15: at (0.058, -4.334, -6.101)
H16: at (0.892, 0.374, -5.207)
H17: at (2.522, 3.459, -2.012)
H18: at (2.253, -1.702, 2.569)
H19: at (0.361, -1.300, 6.851)
H20: at (-2.919, 5.496, 5.077)
H21: at (-1.168, 5.412, 0.738)

## O=C(O)C/C=C\C=C\Br

Bonds of each atom but hydrogen, with their lengths:
O1: C2 2.271
C2: O1 2.271, O3 2.549, C4 2.847
O3: C2 2.549, H10 1.825
C4: C2 2.847, C5 2.827, H11 2.056, H12 2.069
C5: C4 2.827, C6 2.535, H13 2.043
C6: C5 2.535, C7 2.745, H14 2.047
C7: C6 2.745, C8 2.524, H15 2.045
C8: C7 2.524, Br9 3.547, H16 2.040
Br9: C8 3.547

Angles: O1–C2–O3 123°, O1–C2–C4 126°, O3–C2–C4 111°, C2–C4–C5 112°, C4–C5–C6 125°, C5–C6–C7 126°, C6–C7–C8 122°, C7–C8–Br9 123°

O1: at (-3.263, 4.307, 2.814)
C2: at (-1.041, 3.862, 2.670)
O3: at (0.673, 4.867, 4.266)
C4: at (0.220, 2.209, 0.725)
C5: at (-1.642, 0.678, -0.752)
C6: at (-1.198, -1.612, -1.745)
C7: at (1.163, -3.000, -1.560)
C8: at (1.446, -5.280, -2.605)
Br9: at (4.476, -7.112, -2.396)
H10: at (-0.260, 5.935, 5.415)
H11: at (1.630, 1.057, 1.681)
H12: at (1.274, 3.488, -0.513)
H13: at (-3.480, 1.532, -1.010)
H14: at (-2.710, -2.523, -2.781)
H15: at (2.742, -2.166, -0.564)
H16: at (-0.022, -6.244, -3.643)

## CC(=O)[C@H](O)CC(=O)O

Bonds of each atom but hydrogen, with their lengths:
C1: C2 2.836, H10 2.061, H11 2.050, H12 2.056
C2: C1 2.836, O3 2.288, C4 2.899
O3: C2 2.288
C4: C2 2.899, O5 2.662, C6 2.873, H13 2.066
O5: C4 2.662, H14 1.821
C6: C4 2.873, C7 2.836, H15 2.060, H16 2.055
C7: C6 2.836, O8 2.288, O9 2.528
O8: C7 2.288
O9: C7 2.528, H17 1.825

Angles: C1–C2–O3 123°, C1–C2–C4 117°, O3–C2–C4 120°, C2–C4–O5 113°, C2–C4–C6 110°, O5–C4–C6 113°, C4–C6–C7 111°, C6–C7–O8 125°, C6–C7–O9 113°, O8–C7–O9 123°

C1: at (2.432, -3.821, -0.204)
C2: at (2.179, -1.021, -0.578)
O3: at (2.930, 0.055, -2.452)
C4: at (0.959, 0.509, 1.561)
O5: at (-0.528, -0.979, 3.193)
C6: at (-0.474, 2.759, 0.494)
C7: at (-2.659, 1.895, -1.094)
O8: at (-3.403, -0.265, -1.220)
O9: at (-3.758, 3.788, -2.359)
H10: at (0.571, -4.687, -0.391)
H11: at (3.692, -4.582, -1.631)
H12: at (3.102, -4.249, 1.692)
H13: at (2.525, 1.212, 2.710)
H14: at (-1.965, -1.525, 2.216)
H15: at (-1.212, 3.921, 2.026)
H16: at (0.754, 3.930, -0.665)
H17: at (-5.143, 3.058, -3.297)

## CC(=O)C(=O)C(=O)[C@H]1CO1

Bonds of each atom but hydrogen, with their lengths:
C1: C2 2.823, H11 2.050, H12 2.058, H13 2.058
C2: C1 2.823, O3 2.285, C4 2.888
O3: C2 2.285
C4: C2 2.888, O5 2.282, C6 2.897
O5: C4 2.282
C6: C4 2.897, O7 2.277, C8 2.809
O7: C6 2.277
C8: C6 2.809, C9 2.780, O10 2.701, H14 2.045
C9: C8 2.780, O10 2.688, H15 2.045, H16 2.045
O10: C8 2.701, C9 2.688

Angles: C1–C2–O3 126°, C1–C2–C4 117°, O3–C2–C4 117°, C2–C4–O5 123°, C2–C4–C6 115°, O5–C4–C6 122°, C4–C6–O7 120°, C4–C6–C8 115°, O7–C6–C8 125°, C6–C8–C9 118°, C6–C8–O10 113°, C9–C8–O10 59°, C8–C9–O10 59°, C8–O10–C9 62°

C1: at (3.596, -3.886, 0.043)
C2: at (1.660, -2.259, -1.211)
O3: at (1.682, -1.616, -3.404)
C4: at (-0.496, -1.275, 0.440)
O5: at (-0.610, -1.650, 2.688)
C6: at (-2.552, 0.205, -0.966)
O7: at (-4.258, -0.899, -1.994)
C8: at (-2.289, 3.000, -0.875)
C9: at (-1.793, 4.191, 1.587)
O10: at (0.192, 3.818, -0.187)
H11: at (5.015, -4.447, -1.326)
H12: at (4.458, -2.851, 1.599)
H13: at (2.686, -5.540, 0.863)
H14: at (-3.227, 4.051, -2.357)
H15: at (-1.693, 3.021, 3.261)
H16: at (-2.373, 6.135, 1.841)

## CC#CCOC(=S)CCOC

Bonds of each atom but hydrogen, with their lengths:
C1: C2 2.757, H12 2.057, H13 2.055, H14 2.055
C2: C1 2.757, C3 2.277
C3: C2 2.277, C4 2.748
C4: C3 2.748, O5 2.718, H15 2.060, H16 2.059
O5: C4 2.718, C6 2.508
C6: O5 2.508, S7 3.085, C8 2.846
S7: C6 3.085
C8: C6 2.846, C9 2.862, H17 2.058, H18 2.057
C9: C8 2.862, O10 2.663, H19 2.071, H20 2.069
O10: C9 2.663, C11 2.664
C11: O10 2.664, H21 2.051, H22 2.067, H23 2.067

Angles: C1–C2–C3 179°, C2–C3–C4 179°, C3–C4–O5 108°, C4–O5–C6 117°, O5–C6–S7 126°, O5–C6–C8 110°, S7–C6–C8 124°, C6–C8–C9 111°, C8–C9–O10 108°, C9–O10–C11 112°

C1: at (-0.711, 4.884, 8.261)
C2: at (-0.929, 4.418, 5.552)
C3: at (-1.102, 4.000, 3.320)
C4: at (-1.307, 3.554, 0.616)
O5: at (-1.601, 0.880, 0.231)
C6: at (-1.849, 0.074, -2.131)
S7: at (-1.919, 1.868, -4.640)
C8: at (-2.064, -2.763, -2.195)
C9: at (0.071, -3.933, -3.700)
O10: at (2.354, -3.330, -2.469)
C11: at (4.465, -4.198, -3.842)
H12: at (-2.431, 5.736, 9.000)
H13: at (0.862, 6.147, 8.655)
H14: at (-0.382, 3.118, 9.260)
H15: at (0.375, 4.181, -0.394)
H16: at (-2.928, 4.526, -0.200)
H17: at (-3.855, -3.266, -3.076)
H18: at (-2.034, -3.478, -0.266)
H19: at (-0.176, -5.987, -3.795)
H20: at (0.068, -3.177, -5.626)
H21: at (6.141, -3.663, -2.788)
H22: at (4.421, -6.254, -4.055)
H23: at (4.533, -3.336, -5.719)

## NC(=O)[C@@H]1CC[C@@H](c2cccs2)CC1

Bonds of each atom but hydrogen, with their lengths:
N1: C2 2.570, H15 1.898, H16 1.891
C2: N1 2.570, O3 2.299, C4 2.863
O3: C2 2.299
C4: C2 2.863, C5 2.890, C14 2.891, H17 2.070
C5: C4 2.890, C6 2.879, H18 2.063, H19 2.065
C6: C5 2.879, C7 2.891, H20 2.069, H21 2.062
C7: C6 2.891, C8 2.830, C13 2.895, H22 2.071
C8: C7 2.830, C9 2.585, S12 3.261
C9: C8 2.585, C10 2.690, H23 2.041
C10: C9 2.690, C11 2.576, H24 2.039
C11: C10 2.576, S12 3.240, H25 2.033
S12: C8 3.261, C11 3.240
C13: C7 2.895, C14 2.879, H26 2.062, H27 2.066
C14: C4 2.891, C13 2.879, H28 2.064, H29 2.063

Angles: N1–C2–O3 122°, N1–C2–C4 116°, O3–C2–C4 122°, C2–C4–C5 110°, C2–C4–C14 109°, C5–C4–C14 110°, C4–C5–C6 111°, C5–C6–C7 111°, C6–C7–C8 113°, C6–C7–C13 110°, C8–C7–C13 112°, C7–C8–C9 128°, C7–C8–S12 122°, C9–C8–S12 110°, C8–C9–C10 113°, C9–C10–C11 112°, C10–C11–S12 111°, C8–S12–C11 92°, C7–C13–C14 111°, C4–C14–C13 111°

N1: at (3.282, -6.443, 4.558)
C2: at (2.213, -4.113, 4.741)
O3: at (1.820, -3.109, 6.772)
C4: at (1.546, -2.846, 2.262)
C5: at (2.910, -0.305, 2.068)
C6: at (2.146, 1.115, -0.317)
C7: at (-0.715, 1.510, -0.438)
C8: at (-1.510, 2.984, -2.719)
C9: at (-2.896, 5.165, -2.799)
C10: at (-3.361, 6.040, -5.300)
C11: at (-2.318, 4.506, -7.087)
S12: at (-0.771, 1.999, -5.739)
C13: at (-2.068, -1.044, -0.270)
C14: at (-1.317, -2.468, 2.117)
H15: at (3.658, -7.389, 6.160)
H16: at (3.500, -7.312, 2.893)
H17: at (2.143, -4.044, 0.683)
H18: at (4.952, -0.597, 2.100)
H19: at (2.429, 0.805, 3.741)
H20: at (2.744, 0.049, -1.986)
H21: at (3.105, 2.938, -0.404)
H22: at (-1.277, 2.634, 1.208)
H23: at (-3.559, 6.105, -1.113)
H24: at (-4.418, 7.726, -5.746)
H25: at (-2.364, 4.712, -9.109)
H26: at (-4.108, -0.750, -0.318)
H27: at (-1.586, -2.163, -1.939)
H28: at (-2.273, -4.296, 2.187)
H29: at (-1.905, -1.412, 3.789)